## Computed bond strengths (gas phase, 298.15 K, some bonds left out, ±1.9 kJ/mol)

### CC(=O)NCNCN

bond  radicals formed                        bond dissociation enthalpy (kJ/mol)
N-H   CC(=O)[N]CNCN + hydrogen atom ([H])    450
N-H   CC(=O)NCNC[NH] + hydrogen atom ([H])   419
C-N   acetyl radical (C[C]=O) + [NH]CNCN     411
C-H   [CH2]C(=O)NCNCN + hydrogen atom ([H])  411
N-H   CC(=O)NC[N]CN + hydrogen atom ([H])    408
C-H   CC(=O)N[CH]NCN + hydrogen atom ([H])   391
C-H   CC(=O)NCN[CH]N + hydrogen atom ([H])   387
C-N   CC([NH])=O + [CH2]NCN                  384
C-C   methyl radical ([CH3]) + NCNCN[C]=O    366
C-N   CC(=O)NC[NH] + [CH2]N                  335
C-N   [CH2]NC(C)=O + [NH]CN                  332

### CN=CCC(=O)O

bond  radicals formed                        bond dissociation enthalpy (kJ/mol)
O-H   CN=CCC([O])=O + hydrogen atom ([H])    462
C-O   CN=CC[C]=O + hydroxyl radical ([OH])   458
C-H   CN=[C]CC(=O)O + hydrogen atom ([H])    408
C-H   [CH2]N=CCC(=O)O + hydrogen atom ([H])  373
C-C   [CH]=NC + [CH2]C(=O)O                  357
C-H   CN=C[CH]C(=O)O + hydrogen atom ([H])   356
C-C   [CH2]C=NC + O=[C]O                     338
C-N   methyl radical ([CH3]) + [N]=CCC(=O)O  316

### Cc1nncn1C(F)F

bond  radicals formed                          bond dissociation enthalpy (kJ/mol)
C-F   Cc1nncn1[CH]F + fluorine atom ([F])      497
C-H   Cc1nn[c]n1C(F)F + hydrogen atom ([H])    493
C-C   methyl radical ([CH3]) + FC(F)n1[c]nnc1  474
C-H   Cc1nncn1[C](F)F + hydrogen atom ([H])    429
C-H   [CH2]c1nncn1C(F)F + hydrogen atom ([H])  387

### C=C(C)C1CCC1SC

bond  radicals formed                           bond dissociation enthalpy (kJ/mol)
C-H   [CH]=C(C)C1CCC1SC + hydrogen atom ([H])   468
C-H   C=C(C)C1[CH]CC1SC + hydrogen atom ([H])   421
C-H   C=C(C)C1C[CH]C1SC + hydrogen atom ([H])   419
C-C   C=[C]C + CSC1[CH]CC1                      417
C-C   C=[C]C1CCC1SC + methyl radical ([CH3])    416
C-H   [CH2]SC1CCC1C(=C)C + hydrogen atom ([H])  390
C-H   C=C(C)C1CC[C]1SC + hydrogen atom ([H])    390
C-H   [CH2]C(=C)C1CCC1SC + hydrogen atom ([H])  371
C-H   C=C(C)[C]1CCC1SC + hydrogen atom ([H])    355
C-S   C=C(C)C1[CH]CC1 + C[S]                    318
C-S   C=C(C)C1CCC1[S] + methyl radical ([CH3])  306

### CC1CCC=C1CO

bond  radicals formed                           bond dissociation enthalpy (kJ/mol)
C-H   CC1CC[C]=C1CO + hydrogen atom ([H])       475
O-H   CC1CCC=C1C[O] + hydrogen atom ([H])       442
C-C   CC1[C]=CCC1 + [CH2]O                      426
C-H   [CH2]C1CCC=C1CO + hydrogen atom ([H])     426
C-H   CC1[CH]CC=C1CO + hydrogen atom ([H])      409
C-H   CC1C[CH]C=C1CO + hydrogen atom ([H])      354
C-H   C[C]1CCC=C1CO + hydrogen atom ([H])       349
C-H   CC1CCC=C1[CH]O + hydrogen atom ([H])      338
C-O   [CH2]C1=CCCC1C + hydroxyl radical ([OH])  333
C-C   methyl radical ([CH3]) + OCC1=CCC[CH]1    316

### C[Si](C)(C)C[N+](=O)[O-]

bond  radicals formed                                     bond dissociation enthalpy (kJ/mol)
C-H   [CH2][Si](C)(C)C[N+](=O)[O-] + hydrogen atom ([H])  426
C-H   C[Si](C)(C)[CH][N+](=O)[O-] + hydrogen atom ([H])   407
C-Si  methyl radical ([CH3]) + C[Si](C)C[N+](=O)[O-]      389
C-Si  C[Si](C)C + [CH2][N+](=O)[O-]                       389
C-N   [CH2][Si](C)(C)C + O=[N+][O-]                       254